Exchange of bromine for chlorine with Cl by substituent, computed (isolated molecules, 298.15 K, machine-learned potential, ±0.8 kcal/mol)

substituent: molecule; product; reaction enthalpy (kcal/mol)
- 4-chlorophenyl: CC(C)(C)CC(Br)c1ccc(Cl)cc1; CC(C)(C)CC(Cl)c1ccc(Cl)cc1 + Br; 2.4
- isopropyl: CC(C)C(Br)CC(C)(C)C; CC(C)C(Cl)CC(C)(C)C + Br; 1.8
- 2-hydroxyethyl: CC(C)(C)CC(Br)CCO; CC(C)(C)CC(Cl)CCO + Br; 1.8
- dimethylamino: CN(C)C(Br)CC(C)(C)C; CN(C)C(Cl)CC(C)(C)C + Br; 3.3
- H: CC(C)(C)CCBr; CC(C)(C)CCCl + Br; 2.3
- hydroxy: CC(C)(C)CC(O)Br; CC(C)(C)CC(O)Cl + Br; 1.4
- 2-thienyl: CC(C)(C)CC(Br)c1cccs1; CC(C)(C)CC(Cl)c1cccs1 + Br; 2.5
- formyl: CC(C)(C)CC(Br)C=O; CC(C)(C)CC(Cl)C=O + Br; 2.7
- 4-cyanophenyl: CC(C)(C)CC(Br)c1ccc(C#N)cc1; CC(C)(C)CC(Cl)c1ccc(C#N)cc1 + Br; 2.4